Calculated vibrations of C[C@H](CC#N)[C@H]1CCC[C@H]2C[C@H](CC(N)=O)O[C@H]2C1, C15H24N2O2 (gas phase, harmonic)

Frequencies (harmonic, cm-1): 17, 20, 24, 45, 74, 98, 108, 120, 152, 168, 192, 231, 239, 270, 285, 298, 306, 339, 344, 349, 373, 418, 427, 440, 472, 497, 515, 552, 558, 593, 598, 661, 725, 730, 768, 812, 858, 867, 878, 885, 894, 906, 922, 925, 938, 976, 983, 1008, 1012, 1044, 1055, 1064, 1076, 1097, 1106, 1122, 1136, 1142, 1144, 1170, 1178, 1200, 1222, 1225, 1240, 1244, 1249, 1279, 1293, 1306, 1309, 1316, 1330, 1339, 1353, 1363, 1372, 1380, 1387, 1389, 1394, 1404, 1406, 1415, 1418, 1426, 1428, 1460, 1474, 1490, 1491, 1494, 1498, 1508, 1511, 1515, 1631, 1760, 2294, 2998, 3004, 3008, 3016, 3018, 3023, 3031, 3038, 3040, 3044, 3051, 3057, 3059, 3061, 3069, 3073, 3083, 3103, 3110, 3112, 3122, 3129, 3572, 3723
Zero-point energy: 238.1 kcal/mol
Entropy at 298.15 K (vibrations below 60 cm^-1 counted as 60): 590.3 J/(mol K)
Rotational constants (GHz): 0.589, 0.190, 0.176